**Calculated enthalpies of isomers (gas phase, 298.15 K, ±0.3 kcal/mol)**

C11H14Cl2F3NO

isomer: relative enthalpy (kcal/mol)
O/N=C/[C@H]1C[C@]2(C(F)(F)F)CC[C@@H](Cl)[C@H]2C[C@H]1Cl: 11.2
O/N=C/[C@H]1C[C@@]2(C(F)(F)F)CC[C@@H](Cl)[C@@H]2C[C@@H]1Cl: 2.8
O/N=C/[C@H]1C[C@@]2(C(F)(F)F)CC[C@@H](Cl)[C@@H]2C[C@H]1Cl: 2.6
O/N=C/[C@H]1C[C@]2(C(F)(F)F)CC[C@@H](Cl)[C@@H]2C[C@@H]1Cl: 0.0

C5H7NO3

O=C/C(C[C@H]1CO1)=N/O: 69.3
CC(=O)/C(CC=O)=N/O: 40.6
CC(=O)C/C(C=O)=N\O: 40.0
N=C(CC=O)CC(=O)O: 0.0

C12H15ClFNO4S3

Cc1ccc(S(=O)(=O)N[C@H](Cl)S(=O)(=O)[C@@H]2CCCS2)c(F)c1: 0.1
Cc1ccc(S(=O)(=O)N[C@H](Cl)S(=O)(=O)[C@H]2CCCS2)c(F)c1: 0.0

C13H15NO3

O=[N+]([O-])c1ccc([C@H]2C[C@@H]2/C=C\CCO)cc1: 2.1
O=[N+]([O-])c1ccc([C@H]2C[C@@H]2/C=C/CCO)cc1: 0.8
O=[N+]([O-])c1ccc([C@H]2C[C@H]2/C=C\CCO)cc1: 0.7
O=[N+]([O-])c1ccc([C@H]2C[C@H]2/C=C/CCO)cc1: 0.0

C5H5NO3S

C#CCOC(=S)C[N+](=O)[O-]: 127.9
CSc1cocc1[N+](=O)[O-]: 93.3
COc1ccc([N+](=O)[O-])s1: 90.3
O=[N+]([O-])c1cscc1CO: 78.1
O=C(O)N(O)c1cccs1: 37.3
CSc1cc(C(=O)O)on1: 32.7
COC(=O)c1nc(O)cs1: 6.8
O=C(O)c1csc(CO)n1: 0.0

C12H19NS

CN(/C=C\C(C)(C)C)Cc1cccs1: 6.6
CN(/C=C/C(C)(C)C)Cc1cccs1: 0.0

C10H15NO3

C=C[C@H](NC(C)=O)OC/C=C\C(C)=O: 1.0
C=C[C@H](NC(C)=O)OC/C=C/C(C)=O: 0.0

C17H17N3O2

Cc1ncc([C@H](/C=C\c2ccno2)CCc2ccccn2)o1: 0.3
Cc1ncc([C@H](/C=C/c2ccno2)CCc2ccccn2)o1: 0.0